Deprotonation enthalpies, calculated (gas phase, 298.15 K, ±0.5 kcal/mol):

**O=C(O)c1cccc(NCO)c1**

ion formed: atom, deprotonation enthalpy (kcal/mol)
- O=C([O-])c1cccc(NCO)c1: O, 337.6
- O=C(O)c1cccc([N-]CO)c1: N, 353.2
- O=C(O)c1cccc(NC[O-])c1: O, 359.6

**O=C(O)c1cccc(NCS)c1**

- O=C([O-])c1cccc(NCS)c1: O, 338.3
- O=C(O)c1cccc(NC[S-])c1: S, 341.2
- O=C(O)c1cccc([N-]CS)c1: N, 351.1